# Conformers of FCCCCCCc1ccccc1, calculated (isolated molecules, atoms numbered as in the SMILES, hydrogens last, ±0.4 kJ/mol)

conformer: shape | ΔE (kJ/mol)
1: F1-C2-C3-C4 -64°; C2-C3-C4-C5 -73°; C3-C4-C5-C6 174°; C4-C5-C6-C7 -67°; C5-C6-C7-C8 -59° | 0.00
2: F1-C2-C3-C4 62°; C2-C3-C4-C5 -178°; C3-C4-C5-C6 179°; C4-C5-C6-C7 -179°; C5-C6-C7-C8 -64° | 0.97
3: F1-C2-C3-C4 -179°; C2-C3-C4-C5 -180°; C3-C4-C5-C6 -174°; C4-C5-C6-C7 -64°; C5-C6-C7-C8 -60° | 3.47
4: F1-C2-C3-C4 63°; C2-C3-C4-C5 177°; C3-C4-C5-C6 57°; C4-C5-C6-C7 59°; C5-C6-C7-C8 61° | 3.56
5: F1-C2-C3-C4 62°; C2-C3-C4-C5 179°; C3-C4-C5-C6 176°; C4-C5-C6-C7 64°; C5-C6-C7-C8 176° | 3.76